**Bond lengths and angles of C#Cc1nc2c(s1)N[C@@H](C(=O)Oc1nn[nH]c1[C@@H](C)F)C[C@H]2O, calculated (gas phase, atoms numbered as in the SMILES, hydrogens last)**

{"bond": "C1#C2", "length_angstrom": 1.207}
{"bond": "C2-C3", "length_angstrom": 1.417}
{"bond": "C3:N4", "length_angstrom": 1.304}
{"bond": "N4:C5", "length_angstrom": 1.369}
{"bond": "C5:C6", "length_angstrom": 1.368}
{"bond": "C6:S7", "length_angstrom": 1.717}
{"bond": "C6-N8", "length_angstrom": 1.387}
{"bond": "N8-C9", "length_angstrom": 1.453}
{"bond": "C9-C10", "length_angstrom": 1.523}
{"bond": "C10=O11", "length_angstrom": 1.197}
{"bond": "C10-O12", "length_angstrom": 1.358}
{"bond": "O12-C13", "length_angstrom": 1.370}
{"bond": "C13:N14", "length_angstrom": 1.348}
{"bond": "N14:N15", "length_angstrom": 1.305}
{"bond": "N15:N16", "length_angstrom": 1.339}
{"bond": "N16:C17", "length_angstrom": 1.349}
{"bond": "C17-C18", "length_angstrom": 1.491}
{"bond": "C18-C19", "length_angstrom": 1.510}
{"bond": "C18-F20", "length_angstrom": 1.398}
{"bond": "C9-C21", "length_angstrom": 1.531}
{"bond": "C21-C22", "length_angstrom": 1.520}
{"bond": "C22-O23", "length_angstrom": 1.432}
{"bond": "S7:C3", "length_angstrom": 1.746}
{"bond": "C17:C13", "length_angstrom": 1.371}
{"bond": "C22-C5", "length_angstrom": 1.489}
{"bond": "C1-H24", "length_angstrom": 1.062}
{"bond": "N8-H25", "length_angstrom": 1.009}
{"bond": "C9-H26", "length_angstrom": 1.091}
{"bond": "N16-H27", "length_angstrom": 1.005}
{"bond": "C18-H28", "length_angstrom": 1.089}
{"bond": "C19-H29", "length_angstrom": 1.088}
{"bond": "C19-H30", "length_angstrom": 1.089}
{"bond": "C19-H31", "length_angstrom": 1.088}
{"bond": "C21-H32", "length_angstrom": 1.090}
{"bond": "C21-H33", "length_angstrom": 1.088}
{"bond": "C22-H34", "length_angstrom": 1.093}
{"bond": "O23-H35", "length_angstrom": 0.962}

{"angle": "C1-C2-C3", "value_degrees": 177.6}
{"angle": "C2-C3-N4", "value_degrees": 125.5}
{"angle": "C2-C3-S7", "value_degrees": 119.8}
{"angle": "N4-C3-S7", "value_degrees": 114.7}
{"angle": "C3-N4-C5", "value_degrees": 110.6}
{"angle": "N4-C5-C6", "value_degrees": 115.8}
{"angle": "N4-C5-C22", "value_degrees": 122.1}
{"angle": "C6-C5-C22", "value_degrees": 122.0}
{"angle": "C5-C6-S7", "value_degrees": 110.0}
{"angle": "C5-C6-N8", "value_degrees": 125.3}
{"angle": "S7-C6-N8", "value_degrees": 124.7}
{"angle": "C6-S7-C3", "value_degrees": 88.9}
{"angle": "C6-N8-C9", "value_degrees": 113.5}
{"angle": "N8-C9-C10", "value_degrees": 111.2}